Computed conformers (gas phase, atoms numbered as in the SMILES, hydrogens last, ±0.1 kcal/mol)

**CC(C)(C)[C@]1(Cl)[C@H](C(N)=O)C[C@@H]2CC[C@@H]21**

conformer	shape	relative energy (kcal/mol)
1	C1-C2-C5-Cl6 -59°; C5-C7-C8-N9 107°; C7-C8-N9-H26 8°	0.00
2	C1-C2-C5-Cl6 63°; C5-C7-C8-N9 -95°; C7-C8-N9-H26 -173°	2.02
3	C1-C2-C5-Cl6 55°; C5-C7-C8-N9 91°; C7-C8-N9-H26 -172°	3.89

**CC(C)(C)[C@]1(Cl)[C@@H](C(N)=O)C[C@H]2CC[C@H]21**

conformer	shape	relative energy (kcal/mol)
1	C1-C2-C5-Cl6 170°; C5-C7-C8-N9 74°; C7-C8-N9-H26 -21°	0.00
2	C1-C2-C5-Cl6 -176°; C5-C7-C8-N9 -89°; C7-C8-N9-H26 22°	1.45
3	C1-C2-C5-Cl6 60°; C5-C7-C8-N9 -91°; C7-C8-N9-H26 24°	1.51
4	C1-C2-C5-Cl6 170°; C5-C7-C8-N9 -110°; C7-C8-N9-H26 -172°	3.92

**CP(C)C(=N)CC#N**

conformer	shape	relative energy (kcal/mol)
1	C1-P2-C4-N5 0°; P2-C4-C6-C7 -53°	0.00
2	C1-P2-C4-N5 -92°; P2-C4-C6-C7 -63°	0.32
3	C1-P2-C4-N5 -102°; P2-C4-C6-C7 77°	1.17

**CCOC[C@H](c1nnon1)c1conc1C(F)(F)NN**

conformer	shape	relative energy (kcal/mol)
1	C1-C2-O3-C4 180°; C2-O3-C4-C5 178°; O3-C4-C5-C6 -59°; C4-C5-C6-N7 -61°; C4-C5-C11-C12 83°	0.00
2	C1-C2-O3-C4 -176°; C2-O3-C4-C5 -76°; O3-C4-C5-C6 -54°; C4-C5-C6-N7 -66°; C4-C5-C11-C12 84°	0.73
3	C1-C2-O3-C4 69°; C2-O3-C4-C5 168°; O3-C4-C5-C6 -59°; C4-C5-C6-N7 -57°; C4-C5-C11-C12 84°	1.48
4	C1-C2-O3-C4 179°; C2-O3-C4-C5 167°; O3-C4-C5-C6 -65°; C4-C5-C6-N7 -20°; C4-C5-C11-C12 -103°	1.54
5	C1-C2-O3-C4 177°; C2-O3-C4-C5 -108°; O3-C4-C5-C6 65°; C4-C5-C6-N7 69°; C4-C5-C11-C12 29°	2.13

**CC(C)[C@H]1CCC[C@H](N[C@]2([N+](=O)[O-])C[C@@H]2Cn2cncn2)C1**

conformer	shape	relative energy (kcal/mol)
1	C1-C2-C4-C5 63°; C7-C8-N9-C10 54°; C8-N9-C10-N11 -77°; N9-C10-N11-O12 156°; C14-C15-C16-N17 -162°; C2 on C4 axial; N9 on C8 equatorial	0.00
2	C1-C2-C4-C5 64°; C7-C8-N9-C10 177°; C8-N9-C10-N11 -51°; N9-C10-N11-O12 155°; C14-C15-C16-N17 -8°; C2 on C4 axial; N9 on C8 equatorial	2.05
3	C1-C2-C4-C5 53°; C7-C8-N9-C10 -62°; C8-N9-C10-N11 79°; N9-C10-N11-O12 -160°; C14-C15-C16-N17 -1°; C2 on C4 axial; N9 on C8 equatorial	2.53
4	C1-C2-C4-C5 58°; C7-C8-N9-C10 -180°; C8-N9-C10-N11 83°; N9-C10-N11-O12 -167°; C14-C15-C16-N17 -155°	3.23
5	C1-C2-C4-C5 -68°; C7-C8-N9-C10 69°; C8-N9-C10-N11 67°; N9-C10-N11-O12 -169°; C14-C15-C16-N17 -145°	3.88

**CC(C)[C@H]1CCC[C@@H](N[C@]2([N+](=O)[O-])C[C@H]2Cn2cncn2)C1**

conformer	shape	relative energy (kcal/mol)
1	C1-C2-C4-C5 171°; C7-C8-N9-C10 -168°; C8-N9-C10-N11 -82°; N9-C10-N11-O12 -20°; C14-C15-C16-N17 150°; C2 on C4 equatorial; N9 on C8 equatorial	0.00
2	C1-C2-C4-C5 54°; C7-C8-N9-C10 -58°; C8-N9-C10-N11 80°; N9-C10-N11-O12 27°; C14-C15-C16-N17 148°; C2 on C4 equatorial; N9 on C8 equatorial	0.84
3	C1-C2-C4-C5 61°; C7-C8-N9-C10 -55°; C8-N9-C10-N11 80°; N9-C10-N11-O12 -156°; C14-C15-C16-N17 150°; C2 on C4 equatorial; N9 on C8 equatorial	0.87
4	C1-C2-C4-C5 166°; C7-C8-N9-C10 178°; C8-N9-C10-N11 -82°; N9-C10-N11-O12 162°; C14-C15-C16-N17 -100°; C2 on C4 equatorial; N9 on C8 equatorial	3.97
5	C1-C2-C4-C5 57°; C7-C8-N9-C10 64°; C8-N9-C10-N11 71°; N9-C10-N11-O12 -142°; C14-C15-C16-N17 -84°; C2 on C4 equatorial; N9 on C8 equatorial	4.43